Geometry and vibrations, calculated (gas phase, Å, at the energy minimum)

O=S(=O)(Nc1cnnc(C(F)(F)F)c1)c1cc2ccccc2nn1, C13H8F3N5O2S

32
O=S(=O)(Nc1cnnc(C(F)(F)F)c1)c1cc2ccccc2nn1 C13H8F3N5O2S
O 2.461 0.203 -1.954
S 2.757 0.305 -0.566
O 3.941 0.922 -0.087
N 2.769 -1.213 0.082
C 1.663 -2.068 -0.026
C 1.266 -2.817 1.087
N 0.250 -3.670 1.082
N -0.465 -3.829 -0.027
C -0.123 -3.138 -1.107
C -1.015 -3.392 -2.301
F -2.260 -2.978 -2.066
F -0.570 -2.733 -3.378
F -1.065 -4.683 -2.610
C 0.937 -2.243 -1.189
C 1.348 1.054 0.202
C 0.402 1.713 -0.532
C -0.665 2.276 0.188
C -1.733 2.993 -0.402
C -2.728 3.497 0.392
C -2.702 3.311 1.796
C -1.682 2.619 2.390
C -0.643 2.088 1.590
N 0.342 1.391 2.234
N 1.319 0.885 1.548
H 3.183 -1.182 1.006
H 1.789 -2.726 2.031
H 1.175 -1.723 -2.102
H 0.479 1.786 -1.608
H -1.748 3.131 -1.474
H -3.546 4.045 -0.054
H -3.501 3.719 2.398
H -1.637 2.457 3.457

Vibrational wavenumbers, cm⁻¹: 6, 13, 22, 29, 70, 90, 122, 137, 168, 181, 190, 225, 252, 275, 312, 319, 332, 348, 364, 411, 423, 452, 462, 475, 507, 520, 531, 546, 564, 583, 591, 629, 660, 667, 688, 700, 707, 768, 775, 779, 786, 807, 872, 885, 897, 922, 940, 948, 967, 990, 992, 1014, 1030, 1034, 1067, 1085, 1132, 1144, 1161, 1198, 1202, 1212, 1219, 1243, 1271, 1275, 1288, 1316, 1321, 1396, 1401, 1424, 1436, 1471, 1474, 1491, 1524, 1583, 1605, 1624, 1638, 1663, 3179, 3189, 3199, 3205, 3210, 3220, 3247, 3553
Zero-point energy: 555.3 kJ/mol
Entropy at 298.15 K (vibrations below 60 cm^-1 counted as 60): 593.6 J/(mol K)
Rotational constants (GHz): 0.291, 0.161, 0.131

O=S(=O)(Nc1cnncn1)c1ccccn1, C8H7N5O2S

23
O=S(=O)(Nc1cnncn1)c1ccccn1 C8H7N5O2S
O -2.533 0.285 0.500
S -1.352 0.686 1.179
O -1.379 1.515 2.335
N -0.552 -0.669 1.643
C -0.374 -1.862 0.954
C -1.070 -2.225 -0.216
N -0.840 -3.385 -0.800
N 0.060 -4.225 -0.268
C 0.673 -3.837 0.836
N 0.509 -2.679 1.490
C -0.269 1.451 -0.003
C 0.123 2.768 0.168
C 0.936 3.315 -0.819
C 1.313 2.522 -1.893
C 0.867 1.203 -1.947
N 0.079 0.666 -1.017
H 0.059 -0.549 2.439
H -1.801 -1.580 -0.674
H 1.390 -4.532 1.249
H -0.200 3.326 1.034
H 1.268 4.341 -0.747
H 1.942 2.909 -2.679
H 1.149 0.555 -2.765

Vibrational wavenumbers, cm⁻¹: 20, 33, 55, 113, 153, 160, 205, 277, 303, 314, 322, 376, 390, 406, 502, 519, 564, 570, 606, 625, 633, 698, 751, 752, 788, 797, 846, 924, 924, 947, 985, 992, 1009, 1012, 1022, 1061, 1066, 1109, 1151, 1167, 1180, 1217, 1250, 1287, 1320, 1328, 1365, 1403, 1453, 1466, 1481, 1490, 1580, 1608, 1616, 1629, 3190, 3202, 3208, 3218, 3229, 3250, 3577
Zero-point energy: 422.8 kJ/mol
Entropy at 298.15 K (vibrations below 60 cm^-1 counted as 60): 475.7 J/(mol K)
Rotational constants (GHz): 0.855, 0.360, 0.294

O=S(=O)(Nc1cnncn1)c1cnc[nH]1, C6H6N6O2S

21
O=S(=O)(Nc1cnncn1)c1cnc[nH]1 C6H6N6O2S
O -0.709 -2.283 -0.245
S -1.371 -1.193 0.376
O -2.549 -1.343 1.156
N -0.295 -0.496 1.448
C 1.048 -0.304 1.241
C 1.901 -0.057 2.337
N 3.190 0.141 2.177
N 3.703 0.092 0.935
C 2.864 -0.134 -0.057
N 1.536 -0.325 0.014
C -1.665 0.019 -0.807
C -2.788 0.764 -1.067
N -2.574 1.549 -2.165
C -1.342 1.280 -2.553
N -0.750 0.349 -1.774
H -0.673 -0.382 2.375
H 1.527 -0.021 3.351
H 3.304 -0.160 -1.044
H -3.720 0.753 -0.532
H -0.840 1.734 -3.388
H 0.203 0.016 -1.777

Vibrational wavenumbers, cm⁻¹: 28, 66, 79, 105, 136, 161, 196, 285, 303, 334, 358, 380, 400, 431, 542, 560, 605, 627, 647, 662, 689, 705, 795, 844, 862, 890, 906, 927, 929, 984, 994, 1004, 1062, 1110, 1150, 1179, 1197, 1261, 1274, 1282, 1297, 1356, 1360, 1424, 1455, 1461, 1480, 1496, 1560, 1586, 1610, 3184, 3204, 3268, 3276, 3587, 3614
Zero-point energy: 377.8 kJ/mol
Entropy at 298.15 K (vibrations below 60 cm^-1 counted as 60): 465.4 J/(mol K)
Rotational constants (GHz): 1.013, 0.403, 0.329

O=S(=O)(Nc1cnnnc1)[C@@H]1CCC[C@@H](CSc2cnsc2)C1, C13H17N5O2S3

40
O=S(=O)(Nc1cnnnc1)[C@@H]1CCC[C@@H](CSc2cnsc2)C1 C13H17N5O2S3
O 0.257 1.563 3.562
S -0.403 0.382 3.114
O -0.655 -0.715 3.987
N -1.871 0.926 2.559
C -2.781 0.138 1.861
C -3.634 0.703 0.922
N -4.505 -0.019 0.225
N -4.579 -1.328 0.410
N -3.817 -1.926 1.307
C -2.940 -1.231 2.034
C 0.415 -0.256 1.667
C 1.776 -0.818 2.078
C 2.486 -1.392 0.855
C 2.615 -0.355 -0.258
C 1.266 0.248 -0.653
C 0.366 -0.738 -1.397
S 0.980 -1.213 -3.038
C 0.844 0.334 -3.859
C -0.378 0.935 -4.274
N -0.285 2.093 -4.893
S 1.305 2.505 -5.024
C 1.900 1.132 -4.227
C 0.552 0.808 0.583
H -1.842 1.905 2.312
H -3.629 1.766 0.714
H -2.368 -1.793 2.758
H -0.232 -1.073 1.333
H 1.648 -1.577 2.848
H 2.372 -0.007 2.506
H 1.939 -2.267 0.496
H 3.475 -1.746 1.145
H 3.088 -0.798 -1.135
H 3.266 0.453 0.086
H 1.445 1.089 -1.328
H 0.267 -1.686 -0.868
H -0.639 -0.326 -1.515
H -1.355 0.499 -4.117
H 2.950 0.953 -4.060
H -0.428 1.193 0.293
H 1.128 1.642 0.990

Vibrational wavenumbers, cm⁻¹: 8, 18, 21, 29, 36, 41, 69, 98, 137, 140, 148, 188, 194, 224, 269, 277, 286, 296, 311, 323, 357, 367, 383, 421, 443, 461, 488, 504, 508, 516, 542, 579, 628, 638, 653, 665, 677, 756, 773, 778, 791, 799, 810, 842, 854, 866, 874, 903, 907, 912, 917, 924, 927, 940, 957, 972, 1005, 1023, 1059, 1071, 1078, 1088, 1106, 1119, 1141, 1154, 1191, 1195, 1211, 1230, 1235, 1248, 1278, 1289, 1295, 1307, 1331, 1334, 1349, 1355, 1367, 1381, 1385, 1386, 1397, 1406, 1407, 1428, 1459, 1464, 1489, 1492, 1503, 1512, 1522, 1583, 1605, 3028, 3030, 3035, 3040, 3043, 3045, 3049, 3085, 3088, 3092, 3100, 3109, 3168, 3201, 3217, 3245, 3581
Zero-point energy: 808.0 kJ/mol
Entropy at 298.15 K (vibrations below 60 cm^-1 counted as 60): 639.9 J/(mol K)
Rotational constants (GHz): 0.289, 0.123, 0.103

O=S(=O)(Nc1cnnnc1)[C@@H]1CCC[C@H](CSc2cnsc2)C1, C13H17N5O2S3

40
O=S(=O)(Nc1cnnnc1)[C@@H]1CCC[C@H](CSc2cnsc2)C1 C13H17N5O2S3
O -0.556 2.756 -0.792
S 0.678 2.070 -0.997
O 1.672 2.566 -1.890
N 1.341 1.990 0.517
C 2.508 1.308 0.835
C 3.526 1.000 -0.058
N 4.607 0.317 0.328
N 4.751 -0.076 1.578
N 3.832 0.217 2.488
C 2.740 0.888 2.139
C 0.328 0.375 -1.454
C -0.436 0.396 -2.780
C -0.919 -1.007 -3.138
C -1.781 -1.599 -2.027
C -1.000 -1.667 -0.720
C -1.807 -2.272 0.432
S -3.116 -1.221 1.155
C -2.164 -0.263 2.290
C -1.860 1.119 2.135
N -1.050 1.649 3.029
S -0.643 0.494 4.137
C -1.545 -0.747 3.417
C -0.480 -0.284 -0.349
H 0.656 2.100 1.258
H 3.499 1.302 -1.095
H 2.032 1.089 2.933
H 1.303 -0.103 -1.583
H -1.298 1.058 -2.673
H 0.198 0.805 -3.567
H -1.480 -0.963 -4.071
H -0.058 -1.658 -3.315
H -2.121 -2.598 -2.307
H -2.672 -0.981 -1.882
H -0.146 -2.337 -0.874
H -2.331 -3.165 0.091
H -1.151 -2.567 1.250
H -2.225 1.742 1.329
H -1.589 -1.746 3.819
H -1.345 0.351 -0.160
H 0.104 -0.340 0.572

Vibrational wavenumbers, cm⁻¹: 19, 28, 40, 49, 55, 68, 96, 109, 119, 146, 155, 192, 204, 244, 260, 275, 285, 289, 308, 322, 352, 370, 384, 412, 429, 479, 492, 506, 516, 546, 572, 580, 615, 643, 655, 665, 673, 687, 778, 780, 789, 805, 814, 847, 858, 869, 873, 892, 914, 926, 928, 929, 943, 958, 960, 970, 985, 1046, 1072, 1073, 1089, 1099, 1107, 1113, 1140, 1162, 1187, 1197, 1212, 1224, 1241, 1270, 1276, 1296, 1301, 1317, 1325, 1331, 1341, 1358, 1361, 1380, 1384, 1387, 1396, 1408, 1409, 1426, 1457, 1471, 1492, 1495, 1498, 1512, 1520, 1586, 1606, 2995, 3021, 3027, 3038, 3044, 3052, 3053, 3075, 3090, 3108, 3108, 3112, 3176, 3196, 3218, 3242, 3504
Zero-point energy: 809.1 kJ/mol
Entropy at 298.15 K (vibrations below 60 cm^-1 counted as 60): 632.0 J/(mol K)
Rotational constants (GHz): 0.243, 0.198, 0.143

O=S(=O)(Nc1cnoc1)[C@@H]1CCC[C@H]2CCC[C@@H]21, C12H18N2O3S

36
O=S(=O)(Nc1cnoc1)[C@@H]1CCC[C@H]2CCC[C@@H]21 C12H18N2O3S
O -1.623 0.383 1.769
S -0.450 1.139 1.471
O -0.400 2.550 1.682
N 0.730 0.497 2.435
C 2.043 0.986 2.363
C 3.239 0.227 2.254
N 4.297 0.994 2.214
O 3.821 2.292 2.277
C 2.481 2.271 2.379
C 0.101 0.841 -0.209
C -0.575 1.821 -1.182
C -2.016 1.444 -1.520
C -2.098 0.030 -2.092
C -1.510 -0.956 -1.101
C -1.349 -2.404 -1.563
C -0.206 -2.986 -0.689
C 0.338 -1.796 0.130
C -0.076 -0.591 -0.711
H 0.639 -0.501 2.543
H 3.359 -0.843 2.217
H 1.975 3.217 2.437
H 1.164 1.092 -0.147
H -0.517 2.830 -0.780
H 0.020 1.800 -2.099
H -2.634 1.508 -0.621
H -2.412 2.168 -2.231
H -1.533 -0.019 -3.030
H -3.132 -0.228 -2.327
H -2.113 -0.935 -0.190
H -2.273 -2.973 -1.473
H -1.062 -2.417 -2.617
H 0.579 -3.406 -1.315
H -0.557 -3.783 -0.038
H 1.413 -1.860 0.310
H -0.179 -1.764 1.091
H 0.517 -0.626 -1.636

Vibrational wavenumbers, cm⁻¹: 30, 35, 45, 91, 107, 128, 139, 176, 209, 240, 261, 305, 317, 331, 347, 376, 391, 448, 464, 483, 516, 554, 586, 608, 622, 656, 697, 719, 772, 780, 822, 836, 865, 876, 877, 888, 898, 910, 918, 926, 938, 969, 983, 1028, 1037, 1050, 1076, 1080, 1098, 1132, 1140, 1146, 1157, 1189, 1198, 1203, 1219, 1239, 1267, 1276, 1289, 1298, 1307, 1316, 1322, 1327, 1334, 1347, 1352, 1366, 1382, 1391, 1406, 1407, 1419, 1476, 1486, 1489, 1494, 1496, 1502, 1504, 1522, 1667, 2972, 3006, 3027, 3036, 3038, 3038, 3042, 3051, 3067, 3075, 3087, 3091, 3099, 3113, 3120, 3245, 3298, 3603
Zero-point energy: 793.0 kJ/mol
Entropy at 298.15 K (vibrations below 60 cm^-1 counted as 60): 529.3 J/(mol K)
Rotational constants (GHz): 0.675, 0.279, 0.238